House of single atoms of S and Zn, Zn8S8, calculated

Start (Å):
S (-4.57, 0.02, 0.02); Zn (-2.38, 0.00, 0.10); S (-0.25, -0.05, -0.14); Zn (1.79, 0.06, -0.02); S (4.04, -0.03, 0.02); Zn (4.67, 1.60, -0.03); S (4.62, 3.70, -0.06); Zn (4.65, 5.92, 0.06); S (3.24, 7.57, -0.02); Zn (1.79, 9.01, 0.12); S (0.18, 10.54, -0.02); Zn (-1.34, 9.42, 0.02); S (-2.90, 7.97, 0.00); Zn (-4.33, 6.31, -0.02); S (-4.63, 4.45, 0.04); Zn (-4.50, 2.12, 0.05)

Relaxed: Zn8S8
Energy released: 844 kJ/mol, ±2%

Relaxed positions (Å):
S -3.70 1.62 2.46
Zn -2.17 2.20 1.10
S -0.87 2.96 -0.43
Zn 1.26 3.44 0.43
S 2.82 1.99 0.86
Zn 4.49 3.21 0.36
S 6.19 4.38 -0.23
Zn 4.99 5.56 -1.53
S 3.59 6.70 -2.70
Zn 2.15 6.32 -1.17
S 0.97 5.75 0.53
Zn -1.20 5.25 -0.24
S -2.78 6.71 -0.53
Zn -4.46 5.44 -0.25
S -6.17 4.19 0.11
Zn -5.04 2.88 1.35


Ladder of single atoms of C and N, C9N8

Start (Å):
C -0.00 0.02 0.01
C 0.06 1.13 -0.07
C -0.09 2.45 -0.05
C 0.00 3.68 0.01
C -0.01 4.93 0.05
C 0.01 6.19 0.01
C 0.05 7.28 -0.08
N 2.57 -0.02 0.03
N 2.45 1.21 0.03
N 2.64 2.49 -0.05
N 2.51 3.71 -0.07
N 2.56 4.79 -0.01
N 2.59 6.16 -0.00
N 2.60 7.23 0.03
C 1.24 1.39 0.07
N 1.27 3.81 -0.05
C 1.20 6.24 -0.03

Relaxed: C9N4 and 2 N2 (nitrogen)
Energy released: 52.7 eV, ±2%

Heated to 2200 K, 1.5 ps at each temperature: C9 and 4 N2


Spider of single atoms of H and O, H16O22

Start (Å):
O 0.98 0.02 0.03
O 0.57 0.77 -0.05
H -0.74 0.41 0.12
H -0.97 -0.39 0.05
H -0.25 -0.99 0.06
H 0.56 -0.79 0.07
O 1.71 0.81 0.56
O 2.54 1.03 0.77
H 3.10 1.40 0.04
O 3.62 1.64 -0.68
O 0.69 1.82 0.44
O 0.96 2.51 0.80
O 1.30 3.19 0.09
H 1.46 3.86 -0.81
H -0.75 1.86 0.41
O -1.09 2.51 0.81
O -1.37 3.07 0.09
H -1.54 3.68 -0.62
H -1.85 0.80 0.46
H -2.44 0.95 0.80
O -3.12 1.31 0.11
H -3.79 1.43 -0.72
O -1.84 -0.78 0.53
H -2.44 -1.02 0.77
O -3.13 -1.34 0.07
O -3.56 -1.53 -0.60
O -0.66 -1.77 0.49
O -1.06 -2.49 0.69
H -1.27 -3.23 0.05
O -1.46 -3.82 -0.54
O 0.78 -1.90 0.48
O 1.14 -2.58 0.78
H 1.37 -3.27 0.10
O 1.56 -3.73 -0.58
H 1.72 -0.73 0.39
O 2.48 -1.08 0.73
H 3.24 -1.27 0.13
O 3.79 -1.57 -0.74

Relaxed: HO3, H2O2, 3 HO2, 3 H2O (water), H2 and 5 other small pieces
Energy released: 217.4 eV, ±2%

Heated to 2200 K, 1.5 ps at each temperature: H2O2, 3 HO2, 3 H2O (water), H2, 4 O2 and 3 HO


Spider of single atoms of S and Zn, Zn19S20

Start (Å):
S (2.24, -0.01, 0.04); Zn (1.32, 1.68, 0.01); S (-0.58, 1.82, -0.06); Zn (-1.73, 0.79, -0.11); S (-1.76, -0.82, 0.02); Zn (-0.56, -1.89, 0.09); S (1.23, -1.56, -0.03); Zn (3.64, 1.55, 1.02); S (5.05, 2.33, 1.59); Zn (6.38, 2.77, 0.07); S (7.52, 3.18, -1.40); Zn (1.41, 3.71, 0.84); S (2.14, 5.18, 1.71); Zn (2.66, 6.43, 0.05); S (2.92, 7.59, -1.40); Zn (-1.57, 3.63, 1.01); S (-2.14, 5.20, 1.61); Zn (-2.71, 6.41, -0.07); S (-3.27, 7.56, -1.39); Zn (-3.62, 1.49, 0.97); S (-5.26, 2.18, 1.52); Zn (-6.44, 2.56, 0.15); S (-7.56, 3.22, -1.38); Zn (-3.70, -1.51, 0.96); S (-5.15, -2.24, 1.66); Zn (-6.48, -2.74, 0.10); S (-7.51, -3.13, -1.42); Zn (-1.45, -3.71, 1.00); S (-2.02, -5.19, 1.56); Zn (-2.59, -6.41, 0.08); S (-3.15, -7.64, -1.36); Zn (1.59, -3.53, 0.97); S (2.16, -5.23, 1.63); Zn (2.67, -6.36, 0.20); S (3.11, -7.67, -1.30); Zn (3.62, -1.42, 0.91); S (5.15, -2.16, 1.63); Zn (6.54, -2.70, 0.14); S (7.60, -3.06, -1.32)

Relaxed: Zn19S20
Energy released: 64.7 eV, ±2%


Table of single atoms of C, H and S, C8H8S6

Start (Å):
C -2.95 -1.95 0.05
C -1.50 -1.92 0.08
H -0.22 -1.97 -0.06
H 1.31 -1.99 -0.03
S 2.61 -1.96 -0.12
S 3.00 -1.02 0.03
C 2.98 0.65 0.04
H 2.92 1.92 0.09
C 1.52 2.03 0.04
S 0.12 1.87 -0.06
C -1.19 1.91 -0.00
C -2.76 1.97 0.13
H -2.96 0.75 -0.06
C -2.97 -0.61 -0.06
C -2.90 -1.90 -1.49
S -3.00 -2.00 -2.99
H -2.95 1.86 -1.48
S -2.91 1.93 -3.00
H 2.97 -1.96 -1.43
H 2.95 -1.98 -2.83
H 2.92 2.02 -1.36
S 3.02 1.94 -3.07

Relaxed: C4H4S4, C4H2S2 and H2 (hydrogen)
Energy released: 9335 kJ/mol, ±2%

Relaxed positions (Å):
C (-1.94, -0.94, 0.36); C (-1.23, -0.86, 1.48); H (-0.29, -1.07, 1.97); H (0.49, -1.32, -1.67); S (1.56, -2.07, -1.37); S (2.78, -0.44, -0.98); C (2.02, 0.20, 0.34); H (0.85, 1.47, 1.55); C (1.23, 1.24, 0.56); S (0.67, 2.38, -0.68); C (-0.83, 2.72, 0.02); C (-1.92, 2.90, 0.51); H (-2.87, 3.06, 0.96); C (-2.51, -0.29, 1.50); C (-2.05, -1.34, -1.02); S (-2.12, -2.92, -1.44); H (-2.07, 0.97, -1.30); S (-2.07, -0.05, -2.18); H (2.21, -2.58, -4.89); H (1.93, -3.11, -5.33); H (3.58, 1.27, -2.85); S (2.59, 0.40, -3.09)

Heated to 2200 K, 1.5 ps at each temperature: 2 C4H2S2, H2S2 and H2


Tree of single atoms of C, H, N and O, C3H3N3O3

Start (Å):
C (-0.06, 0.05, 0.02); N (-0.09, 1.30, 0.02); O (0.04, 2.42, 0.02); H (-0.03, 3.55, 0.02); C (-0.06, 4.79, -0.06); N (-0.02, 6.09, 0.03); O (-2.57, 2.53, -0.07); H (-1.27, 2.14, 0.07); C (1.31, 2.25, 0.01); N (2.61, 2.65, -0.01); O (-1.64, 4.74, -0.00); H (1.67, 4.72, 0.05)

Relaxed: C2N2O, CH2NO and HO
Energy released: 17.6 eV, ±2%

Heated to 2200 K, 1.5 ps at each temperature: CH3NO2 and C2N2O